**Conformers of CCNC(=O)[C@H](N)CC, computed (gas phase, atoms numbered as in the SMILES, hydrogens last, ±0.1 kcal/mol)**

conformer: shape | relative energy (kcal/mol)
- 1: C1-C2-N3-C4 -83°; C2-N3-C4-O5 0°; N3-C4-C6-N7 -13°; C4-C6-N7-H17 157°; C4-C6-C8-C9 63° | 0.00
- 2: C1-C2-N3-C4 -80°; C2-N3-C4-O5 -4°; N3-C4-C6-N7 26°; C4-C6-N7-H17 74°; C4-C6-C8-C9 -62° | 0.11
- 3: C1-C2-N3-C4 -82°; C2-N3-C4-O5 0°; N3-C4-C6-N7 -14°; C4-C6-N7-H17 -87°; C4-C6-C8-C9 -170° | 0.11
- 4: C1-C2-N3-C4 154°; C2-N3-C4-O5 -2°; N3-C4-C6-N7 25°; C4-C6-N7-H17 -168°; C4-C6-C8-C9 -64° | 0.73
- 5: C1-C2-N3-C4 -84°; C2-N3-C4-O5 -3°; N3-C4-C6-N7 -27°; C4-C6-N7-H17 166°; C4-C6-C8-C9 -76° | 1.38